Vibrations of C=C[C@@H](SC)c1ccccc1, C10H12S (computed, isolated molecules, harmonic)

Frequencies (harmonic, cm-1): 35, 71, 80, 104, 145, 184, 238, 261, 281, 365, 391, 409, 522, 581, 626, 673, 709, 737, 759, 799, 856, 861, 928, 933, 957, 980, 987, 995, 1006, 1012, 1019, 1051, 1096, 1147, 1173, 1197, 1200, 1243, 1287, 1320, 1340, 1354, 1367, 1457, 1472, 1489, 1492, 1532, 1633, 1653, 1682, 3041, 3052, 3130, 3141, 3146, 3164, 3175, 3179, 3188, 3198, 3208, 3236
Zero-point energy: 119.4 kcal/mol
Entropy at 298.15 K (vibrations below 60 cm^-1 counted as 60): 441.4 J/(mol K)
Rotational constants (GHz): 1.796, 0.582, 0.528